## Calculated conformers (isolated molecules, atoms numbered as in the SMILES, hydrogens last, ±0.004 eV)

### O=C(N[C@H]1CCCCCC[C@H]1OC(F)(F)F)c1ccon1

conformer: shape | relative energy (eV)
1: O1-C2-N3-C4 -7°; C2-N3-C4-C5 157°; C10-C11-O12-C13 -108°; C11-O12-C13-F14 -63°; O1-C2-C17-C18 2° | 0.000
2: O1-C2-N3-C4 2°; C2-N3-C4-C5 103°; C10-C11-O12-C13 -100°; C11-O12-C13-F14 176°; O1-C2-C17-C18 1° | 0.023
3: O1-C2-N3-C4 -3°; C2-N3-C4-C5 159°; C10-C11-O12-C13 -102°; C11-O12-C13-F14 -63°; O1-C2-C17-C18 -1° | 0.030
4: O1-C2-N3-C4 3°; C2-N3-C4-C5 96°; C10-C11-O12-C13 -101°; C11-O12-C13-F14 175°; O1-C2-C17-C18 2° | 0.069
5: O1-C2-N3-C4 -6°; C2-N3-C4-C5 75°; C10-C11-O12-C13 -103°; C11-O12-C13-F14 -63°; O1-C2-C17-C18 -1° | 0.121

### O=C(N[C@H]1CCCCCC[C@@H]1OC(F)(F)F)c1ccon1

1: O1-C2-N3-C4 -2°; C2-N3-C4-C5 78°; C10-C11-O12-C13 102°; C11-O12-C13-F14 64°; O1-C2-C17-C18 4° | 0.000
2: O1-C2-N3-C4 -4°; C2-N3-C4-C5 77°; C10-C11-O12-C13 103°; C11-O12-C13-F14 -57°; O1-C2-C17-C18 2° | 0.096
3: O1-C2-N3-C4 2°; C2-N3-C4-C5 90°; C10-C11-O12-C13 124°; C11-O12-C13-F14 -180°; O1-C2-C17-C18 2° | 0.110
4: O1-C2-N3-C4 0°; C2-N3-C4-C5 90°; C10-C11-O12-C13 155°; C11-O12-C13-F14 92°; O1-C2-C17-C18 5° | 0.228

### COC(=O)CO[C@]12NCN[C@@]13CCC[C@H]3CN2

1: C1-O2-C3-O4 -2°; O2-C3-C5-O6 163°; C3-C5-O6-C7 90°; C5-O6-C7-N8 -89°; hydrogen bond N8-H···O4 2.06 Å | 0.000
2: C1-O2-C3-O4 0°; O2-C3-C5-O6 -160°; C3-C5-O6-C7 92°; C5-O6-C7-N8 -54° | 0.038
3: C1-O2-C3-O4 1°; O2-C3-C5-O6 33°; C3-C5-O6-C7 -107°; C5-O6-C7-N8 -51° | 0.071
4: C1-O2-C3-O4 0°; O2-C3-C5-O6 161°; C3-C5-O6-C7 -98°; C5-O6-C7-N8 -75° | 0.110
5: C1-O2-C3-O4 0°; O2-C3-C5-O6 -164°; C3-C5-O6-C7 95°; C5-O6-C7-N8 -59° | 0.115

### C#C[C@H](C=C)S/C=C/CC(C)=O

1: C2-C3-C4-C5 -6°; C2-C3-S6-C7 61°; C3-S6-C7-C8 -136°; C7-C8-C9-C10 -112°; C8-C9-C10-C11 79° | 0.000
2: C2-C3-C4-C5 -6°; C2-C3-S6-C7 61°; C3-S6-C7-C8 135°; C7-C8-C9-C10 112°; C8-C9-C10-C11 -81° | 0.001
3: C2-C3-C4-C5 -7°; C2-C3-S6-C7 62°; C3-S6-C7-C8 -144°; C7-C8-C9-C10 111°; C8-C9-C10-C11 -81° | 0.018
4: C2-C3-C4-C5 -5°; C2-C3-S6-C7 64°; C3-S6-C7-C8 139°; C7-C8-C9-C10 132°; C8-C9-C10-C11 -169° | 0.023
5: C2-C3-C4-C5 -8°; C2-C3-S6-C7 62°; C3-S6-C7-C8 -138°; C7-C8-C9-C10 -131°; C8-C9-C10-C11 164° | 0.029

### C#C[C@H](C=C)S/C=C\CC(C)=O

1: C2-C3-C4-C5 -6°; C2-C3-S6-C7 61°; C3-S6-C7-C8 -152°; C7-C8-C9-C10 -101°; C8-C9-C10-C11 77° | 0.000
2: C2-C3-C4-C5 -9°; C2-C3-S6-C7 61°; C3-S6-C7-C8 -105°; C7-C8-C9-C10 124°; C8-C9-C10-C11 -163° | 0.009
3: C2-C3-C4-C5 -4°; C2-C3-S6-C7 63°; C3-S6-C7-C8 175°; C7-C8-C9-C10 105°; C8-C9-C10-C11 -80° | 0.009
4: C2-C3-C4-C5 -5°; C2-C3-S6-C7 63°; C3-S6-C7-C8 158°; C7-C8-C9-C10 -154°; C8-C9-C10-C11 177° | 0.020
5: C2-C3-C4-C5 -6°; C2-C3-S6-C7 62°; C3-S6-C7-C8 -147°; C7-C8-C9-C10 -117°; C8-C9-C10-C11 170° | 0.047

### C=CC1=NCCO1

conformer: shape; relative energy (eV)
1: C1-C2-C3-N4 -179°; 0.000
2: C1-C2-C3-N4 -1°; 0.063

14
C=CC1=NCCO1 conformer 1, 0.000 eV
C 1.46 -2.17 0.51
C 0.49 -1.44 1.06
C -0.06 -0.25 0.42
N -0.99 0.47 0.91
C -1.18 1.59 -0.02
C -0.32 1.22 -1.24
O 0.47 0.11 -0.78
H 1.89 -1.90 -0.44
H 1.85 -3.04 1.02
H 0.04 -1.69 2.01
H -2.23 1.70 -0.26
H -0.85 2.51 0.46
H 0.35 2.01 -1.56
H -0.92 0.88 -2.08

14
C=CC1=NCCO1 conformer 2, 0.063 eV
C 1.00 -2.38 -0.90
C 1.33 -1.15 -0.50
C 0.32 -0.17 -0.10
N -0.95 -0.33 -0.10
C -1.52 0.96 0.31
C -0.31 1.78 0.79
O 0.82 1.04 0.28
H 1.76 -3.09 -1.19
H -0.04 -2.68 -0.94
H 2.35 -0.82 -0.45
H -2.00 1.42 -0.56
H -2.27 0.82 1.08
H -0.26 2.79 0.40
H -0.23 1.79 1.88